# Isomers, calculated (gas phase, 298.15 K)

## C12H16N2 (±0.2 kcal/mol)

| isomer | enthalpy above the lowest of these (kcal/mol) |
| --- | --- |
| C=CC/C=C/N(C)Cc1ccncc1 | 0.0 |
| C=CC/C=C\N(C)Cc1ccncc1 | 2.7 |

## C12H11NO4 (±0.3 kcal/mol)

| isomer | enthalpy above the lowest of these (kcal/mol) |
| --- | --- |
| CC(=O)O/C=C\C=C\c1ccc([N+](=O)[O-])cc1 | 0.0 |
| CC(=O)O/C=C/C=C/c1ccc([N+](=O)[O-])cc1 | 0.2 |
| CC(=O)O/C=C\C=C/c1ccc([N+](=O)[O-])cc1 | 2.5 |
| CC(=O)O/C=C/C=C\c1ccc([N+](=O)[O-])cc1 | 2.5 |

## C14H25N (±0.2 kcal/mol)

| isomer | enthalpy above the lowest of these (kcal/mol) |
| --- | --- |
| C1CC[C@H]2CC[C@H]3CCCC[C@@H]3[C@H]2NC1 | 0.0 |
| C1CC[C@H]2CC[C@H]3CCCC[C@H]3[C@H]2NC1 | 3.0 |
| C1CC[C@H]2CC[C@H]3CCCC[C@H]3[C@@H]2NC1 | 3.8 |
| C1CC[C@H]2CC[C@H]3CCCC[C@@H]3[C@@H]2NC1 | 5.1 |

## C8H13NO (±0.2 kcal/mol)

| isomer | enthalpy above the lowest of these (kcal/mol) |
| --- | --- |
| C=C/C=C/N(C)C[C@H]1CO1 | 0.0 |
| C=C/C=C\N(C)C[C@H]1CO1 | 4.5 |

## C6H12ClNO2Si (±0.5 kcal/mol)

| isomer | enthalpy above the lowest of these (kcal/mol) |
| --- | --- |
| C[Si](C)(C)CC(=O)O/N=C\Cl | 0.0 |
| C[Si](C)(CCl)[C@H]1C[C@H]1[N+](=O)[O-] | 48.8 |

## C15H25N5O2 (±0.3 kcal/mol)

| isomer | enthalpy above the lowest of these (kcal/mol) |
| --- | --- |
| COc1nnc(N(N)/C=C/C[C@H]2C[C@H]3CCCCN[C@@H]3C2)o1 | 0.0 |
| COc1nnc(N(N)/C=C/C[C@H]2C[C@H]3CCCCN[C@H]3C2)o1 | 0.4 |
| COc1nnc(N(N)/C=C/C[C@H]2C[C@@H]3CCCCN[C@H]3C2)o1 | 1.0 |
| COc1nnc(N(N)/C=C\C[C@H]2C[C@H]3CCCCN[C@H]3C2)o1 | 1.3 |

## C9H17ClNOPS2 (±0.2 kcal/mol)

| isomer | enthalpy above the lowest of these (kcal/mol) |
| --- | --- |
| CP(C)[C@H]1CCC[C@@H](S)[C@]1(Cl)SC(N)=O | 0.0 |
| CP(C)[C@H]1CCC[C@H](S)[C@]1(Cl)SC(N)=O | 1.6 |
| CP(C)[C@H]1CCC[C@H](S)[C@@]1(Cl)SC(N)=O | 2.7 |
| CP(C)[C@H]1CCC[C@@H](S)[C@@]1(Cl)SC(N)=O | 5.1 |

## C11H22BrN3O3 (±0.3 kcal/mol)

| isomer | enthalpy above the lowest of these (kcal/mol) |
| --- | --- |
| CO[C@H]1[C@H]2[C@@H](Br)CNC[C@]2(CCO)CO[C@H]1NN | 0.0 |
| CO[C@H]1[C@@H]2[C@H](Br)CNC[C@]2(CCO)CO[C@H]1NN | 3.2 |
| CO[C@H]1[C@H]2[C@H](Br)CNC[C@@]2(CCO)CO[C@@H]1NN | 3.4 |
| CO[C@H]1[C@H]2[C@@H](Br)CNC[C@]2(CCO)CO[C@@H]1NN | 4.5 |